**Heats of reaction (calculated, gas phase, 298.15 K, from a machine-learned potential, ±3 kJ/mol)**

reaction                                           type                                                reaction enthalpy (kJ/mol)  Gibbs energy of reaction (kJ/mol)
CCC(OC=N)C(C)=O = C=CC(OC=N)C(C)=O + [H][H]        reverse of the hydrogenation of the C=C bond        132                         96
CC(=O)C(OC=N)C(Br)CBr = C=CC(OC=N)C(C)=O + BrBr    reverse of the addition of bromine to the C=C bond  117                         67
C=CC(OC=N)C(O)CO = C=CC(OC=N)C1CO1 + O             reverse of the opening of the epoxide with water    103                         55
C=CC(OC=N)C1(Cl)CO1 + Cl = C=CC(OC=N)C1CO1 + ClCl  reverse of the chlorination of a saturated carbon   129                         125